## Bonds broken and formed, calculated (isolated molecules, 298.15 K, bond dissociation enthalpies in kcal/mol, ±0.5 kcal/mol)

CC(C)(C)C=CCC=O + S (hydrogen sulfide) → CC(C)(C)S + C=CCC=O: ΔH 5.1 kcal/mol
  broken: C-C in CC(C)(C)C=CCC=O 98.2, S-H in S (hydrogen sulfide) 90.9
  formed: C-S in CC(C)(C)S 73.0, C-H in C=CCC=O 111.0

CC(O)(O)Cl + ClCl (chlorine) → CCl (chloromethane) + OC(O)(Cl)Cl: ΔH -12.7 kcal/mol
  broken: C-C in CC(O)(O)Cl 91.0, Cl-Cl in ClCl (chlorine) 57.8
  formed: C-Cl in CCl (chloromethane) 83.6, C-Cl in OC(O)(Cl)Cl 77.9

CC(=O)C=N + OO (hydrogen peroxide) → N=CC(=O)CO + O (water): ΔH -61.2 kcal/mol
  broken: C-H in CC(=O)C=N 95.6, O-O in OO (hydrogen peroxide) 50.1
  formed: C-O in N=CC(=O)CO 88.3, H-O in O (water) 118.6

O=C(OO)C1CCCC1 + [H][H] (hydrogen) → O=CC1CCCC1 (formylcyclopentane) + OO (hydrogen peroxide): ΔH 10.9 kcal/mol
  broken: C-O in O=C(OO)C1CCCC1 83.0, H-H in [H][H] (hydrogen) 104.1
  formed: C-H in O=CC1CCCC1 (formylcyclopentane) 89.3, O-H in OO (hydrogen peroxide) 86.9